Isomers (computed, gas phase, 298.15 K)

**C8H11N5O3 (±0.011 eV)**

| isomer | relative enthalpy (eV) |
| --- | --- |
| O=C(Nc1cnn[nH]1)[C@H]1CCC[C@H]1[N+](=O)[O-] | 0.139 |
| O=C(Nc1cnn[nH]1)[C@H]1CCC[C@@H]1[N+](=O)[O-] | 0.000 |

**C14H20N2O2S (±0.013 eV)**

| isomer | relative enthalpy (eV) |
| --- | --- |
| O[C@H]([C@H]1C[C@@H]2CCCS[C@H]2C1)N1CCc2nocc21 | 0.052 |
| O[C@H]([C@@H]1C[C@@H]2CCCS[C@H]2C1)N1CCc2nocc21 | 0.016 |
| O[C@H]([C@H]1C[C@H]2CCCS[C@@H]2C1)N1CCc2nocc21 | 0.016 |
| O[C@H]([C@H]1C[C@@H]2CCCS[C@@H]2C1)N1CCc2nocc21 | 0.000 |

**C11H21BO2 (±0.01 eV)**

| isomer | relative enthalpy (eV) |
| --- | --- |
| C=C[C@H]1CCCCC[C@@H](B(O)OC)C1 | 0.023 |
| C=C[C@H]1CCCCC[C@H](B(O)OC)C1 | 0.000 |

**C17H22N2O4 (±0.014 eV)**

| isomer | relative enthalpy (eV) |
| --- | --- |
| O=C(C[C@H]1CC[C@H]([N+](=O)[O-])OC1)[C@H]1CCCc2ccccc2N1 | 0.136 |
| O=C(C[C@H]1CC[C@H]([N+](=O)[O-])OC1)[C@@H]1CCCc2ccccc2N1 | 0.085 |
| O=C(C[C@H]1CC[C@@H]([N+](=O)[O-])OC1)[C@@H]1CCCc2ccccc2N1 | 0.020 |
| O=C(C[C@H]1CC[C@@H]([N+](=O)[O-])OC1)[C@H]1CCCc2ccccc2N1 | 0.000 |

**C11H12O2S (±0.01 eV)**

| isomer | relative enthalpy (eV) |
| --- | --- |
| O=C(/C=C\Cc1ccccc1)OCS | 0.079 |
| O=C(/C=C/Cc1ccccc1)OCS | 0.000 |

**C5H10N2 (±0.014 eV)**

| isomer | relative enthalpy (eV) |
| --- | --- |
| C/N=N/CC1CC1 | 2.036 |
| CN(C)C=C=CN | 1.893 |
| C=C(C)C/N=N/C | 1.658 |
| CCCCC=[N+]=[N-] | 1.455 |
| C=C(C)N1C[C@H]1N | 1.417 |
| CC(C)CC=[N+]=[N-] | 1.366 |
| C=CN[C@H](N)C=C | 1.086 |
| C1N[C@@H]2CC[C@@H]2N1 | 1.003 |
| CC[C@H]1CCN=N1 | 0.861 |
| C=C(C)C(=N)CN | 0.569 |
| C[C@H](C#N)N(C)C | 0.463 |
| CCC[C@H](N)C#N | 0.000 |

**C6H10N2O (±0.008 eV)**

| isomer | relative enthalpy (eV) |
| --- | --- |
| COC[N@]1C[C@@H]1CC#N | 0.108 |
| COC[N@]1C[C@H]1CC#N | 0.000 |

**C5H4N4O2 (±0.02 eV)**

| isomer | relative enthalpy (eV) |
| --- | --- |
| COc1cnc2nonc2n1 | 1.222 |
| NC(=O)c1cnnnc1C=O | 0.000 |